# Calculated acidities (isolated molecules, 298.15 K, ±2 kJ/mol)

## CC(=O)OC(N)C(=O)OC[N+](=O)[O-]

ion formed,atom,deprotonation enthalpy (kJ/mol)
CC(=O)OC(N)C(=O)O[CH-][N+](=O)[O-],C,1454
[CH2-]C(=O)OC(N)C(=O)OC[N+](=O)[O-],C,1479
CC(=O)O[C-](N)C(=O)OC[N+](=O)[O-],C,1481

## COC(=O)c1cccc(C=CC[N+](=O)[O-])c1

ion formed,atom,deprotonation enthalpy (kJ/mol)
COC(=O)c1cccc(C=C[CH-][N+](=O)[O-])c1,C,1392

## CS(=O)(=O)COC(=O)COS(=O)(=O)O

ion formed,atom,deprotonation enthalpy (kJ/mol)
CS(=O)(=O)COC(=O)COS(=O)(=O)[O-],O,1271
CS(=O)(=O)[CH-]OC(=O)COS(=O)(=O)O,C,1437